## Calculated conformers of COc1ccc(Sc2n[nH]cc2NO)c(S(N)(=O)=O)c1 (gas phase, atoms numbered as in the SMILES, hydrogens last, machine-learned potential, ±0.4 kJ/mol)

| conformer | shape | relative energy (kJ/mol) |
| --- | --- | --- |
| 1 | C1-O2-C3-C4 180°; C5-C6-S7-C8 49°; C6-S7-C8-N9 -101°; C11-C12-N13-O14 101°; C12-N13-O14-H29 118° | 0.00 |
| 2 | C1-O2-C3-C4 -179°; C5-C6-S7-C8 48°; C6-S7-C8-N9 -97°; C11-C12-N13-O14 113°; C12-N13-O14-H29 116°; hydrogen bond O14-H···O18 1.89 Å | 3.64 |
| 3 | C1-O2-C3-C4 2°; C5-C6-S7-C8 -49°; C6-S7-C8-N9 118°; C11-C12-N13-O14 109°; C12-N13-O14-H29 115°; hydrogen bond O14-H···O19 1.88 Å | 6.98 |
| 4 | C1-O2-C3-C4 -1°; C5-C6-S7-C8 57°; C6-S7-C8-N9 -121°; C11-C12-N13-O14 -30°; C12-N13-O14-H29 131°; hydrogen bond N13-H···O19 2.08 Å | 7.15 |
| 5 | C1-O2-C3-C4 -1°; C5-C6-S7-C8 -50°; C6-S7-C8-N9 125°; C11-C12-N13-O14 37°; C12-N13-O14-H29 -128° | 9.64 |